Calculated positions (Å), a relaxed molecule. Atoms in the order of the SMILES, hydrogens last

## COCC(=O)O[C@@H](C)CF

| atom | x (Å) | y (Å) | z (Å) |
| --- | --- | --- | --- |
| C1 | 1.210 | -2.557 | -2.140 |
| O2 | 1.281 | -2.749 | -0.740 |
| C3 | 0.308 | -2.036 | -0.047 |
| C4 | 0.580 | -0.544 | 0.018 |
| O5 | 1.524 | 0.023 | -0.459 |
| O6 | -0.406 | 0.059 | 0.706 |
| C7 | -0.265 | 1.479 | 0.901 |
| C8 | -0.817 | 2.224 | -0.296 |
| C9 | -1.030 | 1.802 | 2.155 |
| F10 | -0.417 | 1.227 | 3.251 |
| H11 | 1.422 | -1.523 | -2.410 |
| H12 | 0.222 | -2.839 | -2.516 |
| H13 | 1.958 | -3.206 | -2.584 |
| H14 | -0.691 | -2.178 | -0.475 |
| H15 | 0.284 | -2.410 | 0.975 |
| H16 | 0.791 | 1.700 | 1.042 |
| H17 | -0.279 | 1.933 | -1.194 |
| H18 | -1.876 | 2.000 | -0.429 |
| H19 | -0.700 | 3.298 | -0.160 |
| H20 | -1.052 | 2.881 | 2.306 |
| H21 | -2.046 | 1.416 | 2.094 |

C7 [C@@H]: H16, C8, C9 clockwise seen from O6